**Calculated geometry and vibrations of CCc1nc(C(=O)O)cnc1/N=C(/c1nnc(Cl)s1)C(F)(F)F, C11H7ClF3N5O2S (isolated molecules, Å, at the energy minimum)**

30
CCc1nc(C(=O)O)cnc1/N=C(/c1nnc(Cl)s1)C(F)(F)F C11H7ClF3N5O2S
H -1.501 -1.270 -3.016
C 3.046 -0.971 -0.423
C -1.229 0.482 -1.775
H -0.264 0.745 -2.211
O -3.704 2.553 3.232
N -0.073 1.014 1.778
N 1.102 0.281 -0.095
O -4.590 2.355 1.195
N 3.843 -1.970 -0.167
C 5.073 -0.810 -1.569
H -4.250 2.032 0.345
C -2.331 1.674 1.506
C 1.722 -0.790 0.185
H -1.212 1.780 3.336
C 1.215 -1.938 1.071
H -2.000 1.062 -2.279
C -1.232 0.873 -0.331
C -3.596 2.236 2.080
F 1.911 -2.011 2.194
C -1.491 -1.013 -1.959
H -0.722 -1.615 -1.475
C -0.102 0.695 0.492
S 3.681 0.200 -1.519
N -2.344 1.358 0.206
C -1.202 1.508 2.291
F -0.070 -1.784 1.379
N 5.028 -1.880 -0.833
Cl 6.417 -0.416 -2.526
F 1.326 -3.091 0.417
H -2.452 -1.290 -1.530

Vibrational wavenumbers, cm⁻¹: 18, 26, 31, 50, 58, 62, 73, 83, 99, 136, 144, 172, 188, 200, 222, 227, 260, 298, 316, 326, 336, 354, 414, 442, 472, 505, 511, 534, 554, 558, 585, 607, 617, 629, 640, 674, 706, 735, 739, 759, 776, 783, 788, 825, 839, 929, 945, 969, 1010, 1068, 1091, 1095, 1123, 1163, 1173, 1216, 1218, 1233, 1238, 1283, 1294, 1302, 1349, 1364, 1395, 1413, 1416, 1436, 1470, 1486, 1501, 1506, 1512, 1587, 1617, 1721, 1837, 3045, 3055, 3107, 3127, 3132, 3220, 3658
Zero-point energy: 494.5 kJ/mol
Entropy at 298.15 K (vibrations below 60 cm^-1 counted as 60): 638.4 J/(mol K)
Rotational constants (GHz): 0.478, 0.105, 0.098